# Effects of one substituent (computed, gas phase, 298.15 K, ±0.03 eV)

## Bond dissociation enthalpy

substituent,molecule,product,bond dissociation enthalpy (eV)
fluoro,O=C(NCS)c1cccc(F)c1,O=[C]NCS + Fc1c[c]ccc1,4.432
H,O=C(NCS)c1ccccc1,O=[C]NCS + [c]1ccccc1,4.441
ethynyl,C#Cc1cccc(C(=O)NCS)c1,C#Cc1c[c]ccc1 + O=[C]NCS,4.444
tert-butyl,CC(C)(C)c1cccc(C(=O)NCS)c1,CC(C)(C)c1c[c]ccc1 + O=[C]NCS,4.446
formyl,O=Cc1cccc(C(=O)NCS)c1,O=Cc1c[c]ccc1 + O=[C]NCS,4.447
hydroxymethyl,O=C(NCS)c1cccc(CO)c1,O=[C]NCS + OCc1c[c]ccc1,4.448
cyclopropyl,O=C(NCS)c1cccc(C2CC2)c1,O=[C]NCS + [c]1cccc(C2CC2)c1,4.452
methoxycarbonyl,COC(=O)c1cccc(C(=O)NCS)c1,COC(=O)c1c[c]ccc1 + O=[C]NCS,4.462
hydroxy,O=C(NCS)c1cccc(O)c1,O=[C]NCS + Oc1c[c]ccc1,4.465
methoxy,COc1cccc(C(=O)NCS)c1,COc1c[c]ccc1 + O=[C]NCS,4.467
carbamoyl,NC(=O)c1cccc(C(=O)NCS)c1,NC(=O)c1c[c]ccc1 + O=[C]NCS,4.467
acetamido,CC(=O)Nc1cccc(C(=O)NCS)c1,CC(=O)Nc1c[c]ccc1 + O=[C]NCS,4.482

## Hydrolysis of the C(=O)-O bond with O

substituent,molecule,product,reaction enthalpy (eV)
dihydroxyboryl,O=C(COC(F)(F)F)OC(=O)CB(O)O,O=C(O)CB(O)O + O=C(O)COC(F)(F)F,-0.510
carbamoyl,NC(=O)CC(=O)OC(=O)COC(F)(F)F,NC(=O)CC(=O)O + O=C(O)COC(F)(F)F,-0.461
difluoromethyl,O=C(COC(F)(F)F)OC(=O)CC(F)F,O=C(O)CC(F)F + O=C(O)COC(F)(F)F,-0.458
H,CC(=O)OC(=O)COC(F)(F)F,CC(=O)O + O=C(O)COC(F)(F)F,-0.412
dimethylamino,CN(C)CC(=O)OC(=O)COC(F)(F)F,CN(C)CC(=O)O + O=C(O)COC(F)(F)F,-0.392
methoxymethyl,COCCC(=O)OC(=O)COC(F)(F)F,COCCC(=O)O + O=C(O)COC(F)(F)F,-0.385
cyclobutyl,O=C(COC(F)(F)F)OC(=O)CC1CCC1,O=C(O)CC1CCC1 + O=C(O)COC(F)(F)F,-0.384